## Calculated geometry (gas phase, Å, at the energy minimum)

### CS[C@H]1C[C@@H]1/C=C/c1ccc(F)cc1, C12H13FS

27
CS[C@H]1C[C@@H]1/C=C/c1ccc(F)cc1
C -2.2235 -3.8402 1.3942
S -0.5828 -3.9392 2.1310
C 0.0182 -2.3318 1.7046
C 1.4797 -2.1943 1.3854
C 0.4733 -2.0404 0.2851
C 0.1523 -0.7279 -0.3132
C 0.8781 0.3875 -0.1688
C 0.5442 1.7076 -0.7160
C -0.7383 2.0387 -1.1684
C -1.0126 3.2925 -1.6946
C 0.0093 4.2243 -1.7595
F -0.2547 5.4416 -2.2632
C 1.2860 3.9462 -1.3120
C 1.5411 2.6845 -0.7876
H -2.1497 -3.6699 0.3220
H -2.8081 -3.0478 1.8561
H -2.7150 -4.7939 1.5726
H -0.4365 -1.5014 2.2296
H 1.9816 -1.3152 1.7595
H 2.0704 -3.0975 1.3869
H 0.3822 -2.8889 -0.3813
H -0.7579 -0.6976 -0.9035
H 1.8138 0.3345 0.3769
H -1.5392 1.3167 -1.0935
H -2.0012 3.5585 -2.0379
H 2.0537 4.7029 -1.3718
H 2.5360 2.4503 -0.4328

Rotational constants (GHz): 2.038, 0.187, 0.175

### COCCC(=O)/C=C(/O)C(=O)O, C7H10O5

22
COCCC(=O)/C=C(/O)C(=O)O
C 1.3121 -3.7605 1.6403
O 1.2884 -2.8645 0.5521
C 0.5478 -1.7060 0.8580
C 0.5907 -0.8165 -0.3617
C -0.1648 0.4711 -0.1848
O -0.7333 0.7048 0.8841
C -0.1560 1.3606 -1.3358
C -0.7456 2.5714 -1.4821
O -0.6023 3.2144 -2.6363
C -1.5988 3.3930 -0.5226
O -1.9980 4.4557 -0.9489
O -1.8627 2.9509 0.6724
H 0.3010 -4.0793 1.9093
H 1.7797 -3.3029 2.5169
H 1.8918 -4.6262 1.3352
H -0.4859 -1.9638 1.1108
H 0.9761 -1.1908 1.7242
H 1.6260 -0.5780 -0.6171
H 0.1825 -1.3427 -1.2279
H 0.3958 1.0105 -2.1982
H -1.1045 4.0459 -2.5201
H -1.4398 2.0529 0.8321

Rotational constants (GHz): 2.843, 0.339, 0.305

### O=C(O)c1cccc(C(=O)NCO)c1, C9H9NO4

23
O=C(O)c1cccc(C(=O)NCO)c1
O -2.0918 2.2644 1.9578
C -0.9488 2.1439 2.3203
O -0.4687 2.7580 3.4189
C 0.0707 1.3189 1.6268
C 1.3763 1.2041 2.0984
C 2.2924 0.4237 1.4018
C 1.9072 -0.2375 0.2444
C 0.5966 -0.1330 -0.2235
C 0.2475 -0.8726 -1.4739
O 1.1105 -1.2893 -2.2343
N -1.0738 -1.0592 -1.7340
C -1.4299 -1.8532 -2.8894
O -1.0233 -3.1906 -2.7873
C -0.3185 0.6525 0.4671
H -1.2074 3.2582 3.7871
H 1.6674 1.7244 2.9981
H 3.3065 0.3330 1.7623
H 2.6054 -0.8409 -0.3171
H -1.7276 -0.9909 -0.9750
H -2.5114 -1.8518 -2.9793
H -0.9856 -1.3779 -3.7626
H -0.0615 -3.1768 -2.8254
H -1.3322 0.7924 0.1188

Rotational constants (GHz): 1.401, 0.352, 0.289

### NNc1cccc(C(F)(F)F)c1, C7H7F3N2

19
NNc1cccc(C(F)(F)F)c1
N 0.0942 -2.9372 -1.1140
N 0.7956 -1.7760 -1.4851
C 0.4904 -0.5532 -0.8934
C 0.8558 0.6299 -1.5505
C 0.6098 1.8609 -0.9713
C -0.0065 1.9507 0.2754
C -0.3655 0.7786 0.9210
C -0.9759 0.8385 2.2898
F -0.0434 0.7450 3.2498
F -1.6343 1.9819 2.4994
F -1.8407 -0.1627 2.4977
C -0.1241 -0.4704 0.3536
H 0.5133 -3.3159 -0.2762
H -0.8767 -2.7193 -0.9121
H 0.8942 -1.7293 -2.4848
H 1.3353 0.5706 -2.5189
H 0.8953 2.7615 -1.4953
H -0.2061 2.9098 0.7273
H -0.4105 -1.3635 0.8876

Rotational constants (GHz): 1.551, 0.624, 0.485

### C=C[C@H](O/C=C/c1cccs1)c1cccs1, C13H12OS2

28
C=C[C@H](O/C=C/c1cccs1)c1cccs1
C -2.2754 -3.6325 0.3573
C -1.0131 -3.2371 0.2193
C -0.6183 -1.7969 0.1067
O 0.1025 -1.6806 -1.1206
C 0.3189 -0.4322 -1.6039
C -0.0351 0.7360 -1.0518
C 0.2216 2.0277 -1.6657
C -0.0286 3.2535 -1.1023
C 0.3299 4.3429 -1.9420
C 0.8463 3.9309 -3.1346
S 0.8965 2.2189 -3.2439
C 0.2165 -1.3538 1.2741
C -0.2003 -0.6989 2.3990
C 0.8503 -0.4889 3.3338
C 2.0408 -0.9907 2.8925
S 1.8933 -1.7174 1.3492
H -3.0878 -2.9180 0.3747
H -2.5293 -4.6770 0.4595
H -0.1982 -3.9508 0.2017
H -1.5188 -1.1758 0.0629
H 0.8417 -0.4859 -2.5496
H -0.5175 0.7732 -0.0856
H -0.4519 3.3609 -0.1147
H 0.2097 5.3805 -1.6728
H 1.1992 4.5329 -3.9542
H -1.2219 -0.3804 2.5496
H 0.7304 0.0174 4.2787
H 2.9987 -0.9579 3.3827

Rotational constants (GHz): 0.717, 0.232, 0.202

### N#Cc1n[nH]nc1C#CCC(=O)[C@H]1CCC[C@@H]2CCC[C@H]2C1, C17H20N4O

42
N#Cc1n[nH]nc1C#CCC(=O)[C@H]1CCC[C@@H]2CCC[C@H]2C1
N 1.2230 -2.7795 2.0279
C 0.2456 -2.2491 2.3491
C -0.9248 -1.5337 2.7247
N -2.0712 -2.1384 3.0449
N -2.8641 -1.1226 3.3091
N -2.3595 0.0934 3.1946
C -1.0972 -0.1355 2.8159
C -0.1567 0.8800 2.5238
C 0.6828 1.6697 2.1639
C 1.6663 2.6226 1.6675
C 1.5898 2.9059 0.1557
O 1.6710 4.0513 -0.2218
C 1.4364 1.7480 -0.8105
C 2.2932 0.5394 -0.3971
C 2.3715 -0.5462 -1.4752
C 1.2522 -1.5894 -1.3983
C -0.0907 -0.9994 -1.0034
C -1.2856 -1.9381 -1.1534
C -2.4709 -0.9811 -1.0841
C -2.0168 0.1899 -1.9634
C -0.4809 0.2784 -1.7781
C -0.0802 1.5361 -1.0150
H -3.8193 -1.2666 3.5874
H 2.6675 2.2338 1.8722
H 1.5685 3.5795 2.1758
H 1.8394 2.1173 -1.7572
H 3.3031 0.9170 -0.2145
H 1.9515 0.1048 0.5440
H 3.3317 -1.0573 -1.3978
H 2.3650 -0.0611 -2.4544
H 1.5223 -2.3598 -0.6731
H 1.1570 -2.0862 -2.3679
H -0.0407 -0.7203 0.0553
H -1.2552 -2.4240 -2.1334
H -1.3046 -2.7215 -0.3945
H -2.6078 -0.6456 -0.0516
H -3.4109 -1.4201 -1.4156
H -2.2544 -0.0259 -3.0056
H -2.5127 1.1265 -1.7071
H 0.0075 0.2791 -2.7568
H -0.4543 2.4209 -1.5352
H -0.5865 1.5077 -0.0473

Rotational constants (GHz): 0.367, 0.250, 0.211